Effects of one substituent (computed, gas phase, 298.15 K, from a machine-learned potential, ±0.5 kcal/mol)

**Bond dissociation enthalpy**

substituent	molecule	product	bond dissociation enthalpy (kcal/mol)
dimethylamino	CN(C)CC(=O)OC[N+](=O)[O-]	CN(C)[CH]C(=O)OC[N+](=O)[O-] + [H]	79.1
phenyl	O=C(Cc1ccccc1)OC[N+](=O)[O-]	O=C([CH]c1ccccc1)OC[N+](=O)[O-] + [H]	83.8
hydroxy	O=C(CO)OC[N+](=O)[O-]	O=C([CH]O)OC[N+](=O)[O-] + [H]	84.0
methylthio	CSCC(=O)OC[N+](=O)[O-]	CS[CH]C(=O)OC[N+](=O)[O-] + [H]	84.9
ethynyl	C#CCC(=O)OC[N+](=O)[O-]	C#C[CH]C(=O)OC[N+](=O)[O-] + [H]	85.8
phenoxy	O=C(COc1ccccc1)OC[N+](=O)[O-]	O=C([CH]Oc1ccccc1)OC[N+](=O)[O-] + [H]	88.6
chloro	O=C(CCl)OC[N+](=O)[O-]	O=C([CH]Cl)OC[N+](=O)[O-] + [H]	91.4
formyl	O=CCC(=O)OC[N+](=O)[O-]	O=C[CH]C(=O)OC[N+](=O)[O-] + [H]	91.5
acetoxy	CC(=O)OCC(=O)OC[N+](=O)[O-]	CC(=O)O[CH]C(=O)OC[N+](=O)[O-] + [H]	92.8
bromo	O=C(CBr)OC[N+](=O)[O-]	O=C([CH]Br)OC[N+](=O)[O-] + [H]	92.9
acetyl	CC(=O)CC(=O)OC[N+](=O)[O-]	CC(=O)[CH]C(=O)OC[N+](=O)[O-] + [H]	93.1
carbamoyl	NC(=O)CC(=O)OC[N+](=O)[O-]	NC(=O)[CH]C(=O)OC[N+](=O)[O-] + [H]	93.4
fluoro	O=C(CF)OC[N+](=O)[O-]	O=C([CH]F)OC[N+](=O)[O-] + [H]	93.4
methyl	CCC(=O)OC[N+](=O)[O-]	C[CH]C(=O)OC[N+](=O)[O-] + [H]	93.5
ethyl	CCCC(=O)OC[N+](=O)[O-]	CC[CH]C(=O)OC[N+](=O)[O-] + [H]	94.0
isopropyl	CC(C)CC(=O)OC[N+](=O)[O-]	CC(C)[CH]C(=O)OC[N+](=O)[O-] + [H]	94.4
tert-butyl	CC(C)(C)CC(=O)OC[N+](=O)[O-]	CC(C)(C)[CH]C(=O)OC[N+](=O)[O-] + [H]	94.8
H	CC(=O)OC[N+](=O)[O-]	[CH2]C(=O)OC[N+](=O)[O-] + [H]	98.8
nitro	O=C(C[N+](=O)[O-])OC[N+](=O)[O-]	O=C([CH][N+](=O)[O-])OC[N+](=O)[O-] + [H]	99.2
methylsulfonyl	CS(=O)(=O)CC(=O)OC[N+](=O)[O-]	CS(=O)(=O)[CH]C(=O)OC[N+](=O)[O-] + [H]	100.9

**Deprotonation enthalpy**

substituent	molecule	product	deprotonation enthalpy (kcal/mol)
2-hydroxyethyl	COC(=O)C(=O)CCC(=O)CCO	COC(=O)C(=O)[CH-]CC(=O)CCO	338.0
2-furyl	COC(=O)C(=O)CCC(=O)c1ccco1	COC(=O)C(=O)[CH-]CC(=O)c1ccco1	341.1
dimethylphosphino	COC(=O)C(=O)CCC(=O)P(C)C	COC(=O)C(=O)[CH-]CC(=O)P(C)C	343.0
H	COC(=O)C(=O)CCC=O	COC(=O)C(=O)[CH-]CC=O	345.1
phenoxy	COC(=O)C(=O)CCC(=O)Oc1ccccc1	COC(=O)C(=O)[CH-]CC(=O)Oc1ccccc1	345.4
silyl	COC(=O)C(=O)CCC(=O)[SiH3]	COC(=O)C(=O)[CH-]CC(=O)[SiH3]	348.9
4-aminophenyl	COC(=O)C(=O)CCC(=O)c1ccc(N)cc1	COC(=O)C(=O)[CH-]CC(=O)c1ccc(N)cc1	353.4

substituent	molecule	product	deprotonation enthalpy (kcal/mol)
methylsulfonyl	CC(C)(C)CC(O)S(C)(=O)=O	CC(C)(C)CC([O-])S(C)(=O)=O	346.0
cyano	CC(C)(C)CC(O)C#N	CC(C)(C)CC([O-])C#N	352.6
hydroxy	CC(C)(C)CC(O)O	CC(C)(C)CC([O-])O	360.9
methoxy	COC(O)CC(C)(C)C	COC([O-])CC(C)(C)C	361.7
2-oxopropyl	CC(=O)CC(O)CC(C)(C)C	CC(=O)CC([O-])CC(C)(C)C	362.4
4-methylphenyl	Cc1ccc(C(O)CC(C)(C)C)cc1	Cc1ccc(C([O-])CC(C)(C)C)cc1	364.5
fluoromethyl	CC(C)(C)CC(O)CF	CC(C)(C)CC([O-])CF	365.0
propargyl	C#CCC(O)CC(C)(C)C	C#CCC([O-])CC(C)(C)C	365.5
trimethylsilyl	CC(C)(C)CC(O)[Si](C)(C)C	CC(C)(C)CC([O-])[Si](C)(C)C	366.7
allyl	C=CCC(O)CC(C)(C)C	C=CCC([O-])CC(C)(C)C	367.9
ethyl	CCC(O)CC(C)(C)C	CCC([O-])CC(C)(C)C	369.2
aminomethyl	CC(C)(C)CC(O)CN	CC(C)(C)CC([O-])CN	369.4
methyl	CC(O)CC(C)(C)C	CC([O-])CC(C)(C)C	370.9
H	CC(C)(C)CCO	CC(C)(C)CC[O-]	373.6